**Reaction enthalpies from bond strengths, computed (gas phase, 298.15 K, bond dissociation enthalpies in kcal/mol, from a machine-learned potential, ±0.5 kcal/mol)**

OCCC=S + chloromethane, CCl → CC=S + OCCCl: ΔH -3.3 kcal/mol
  broken: C-C in OCCC=S 84.9, C-Cl in chloromethane, CCl 83.6
  formed: C-C in CC=S 85.8, C-Cl in OCCCl 86.0

S=CCc1ccccc1 + hydrogen fluoride, F → fluorobenzene, Fc1ccccc1 + CC=S: ΔH 10.2 kcal/mol
  broken: C-C in S=CCc1ccccc1 82.9, F-H in hydrogen fluoride, F 136.3
  formed: C-F in fluorobenzene, Fc1ccccc1 126.6, C-H in CC=S 82.4

S=Cc1ccncc1 + chloromethane, CCl → CC(=S)c1ccncc1 + hydrogen chloride, Cl: ΔH -11.1 kcal/mol
  broken: C-H in S=Cc1ccncc1 91.0, C-Cl in chloromethane, CCl 83.6
  formed: C-C in CC(=S)c1ccncc1 82.7, H-Cl in hydrogen chloride, Cl 103.0

C=C(C)C=[N+](C)[O-] + hydrogen chloride, Cl → C=C(C)Cl + C=[N+](C)[O-]: ΔH 12.8 kcal/mol
  broken: C-C in C=C(C)C=[N+](C)[O-] 118.2, Cl-H in hydrogen chloride, Cl 103.0
  formed: C-Cl in C=C(C)Cl 94.0, C-H in C=[N+](C)[O-] 114.4